Reaction enthalpies from bond strengths, calculated (gas phase, 298.15 K, bond dissociation enthalpies in kJ/mol, ±2 kJ/mol)

CC(=S)OCc1ccccc1 + hydrogen fluoride (F) -> fluorobenzene (Fc1ccccc1) + COC(C)=S: ΔH 49.6 kJ/mol
  broken: C-C in CC(=S)OCc1ccccc1 424.8, F-H in hydrogen fluoride (F) 570.3
  formed: C-F in fluorobenzene (Fc1ccccc1) 529.5, C-H in COC(C)=S 416.0